Tautomeric equilibria (computed, isolated molecules, 298.15 K, ±0.3 to 0.7 kcal/mol)

| tautomer A | tautomer B | ΔH (A to B) (kcal/mol) | ΔG (A to B) (kcal/mol) |
| --- | --- | --- | --- |
| CCCNS(=O)(=O)c1cccc(C(=N)O)c1 | CCCNS(=O)(=O)c1cccc(C(N)=O)c1 | -11.9 | -12.2 |
| CC(C)C(O)C=CC(O)=CN | CC(C)C(O)C=CC(=O)CN | -3.0 | -4.0 |
| CC(C)C(O)C=CC(O)C=N | CC(C)C(O)C=CC(=O)CN | -9.5 | -9.6 |
| N=C(S)CC1CO1 | NC(=S)CC1CO1 | -9.5 | -9.2 |
| NC(S)=CC1CO1 | NC(=S)CC1CO1 | -14.0 | -13.7 |
| COc1n[nH]ccc1=O | COc1nnccc1O | -1.0 | -0.9 |
| C=CN1CCC(N)C=C1O | C=CN1CCC(N)CC1=O | -22.5 | -22.1 |
| C=C(O)C(N)C(=O)NCSC | CSCNC(=O)C(N)C(C)=O | -12.2 | -13.1 |
| CSCNC(O)C(=N)C(C)=O | CSCNC(=O)C(N)C(C)=O | -25.0 | -25.0 |
| C=C(O)C(=N)C(O)NCSC | CSCNC(=O)C(N)C(C)=O | -35.5 | -36.3 |
| CSCN=C(O)C(=N)C(C)O | CSCNC(=O)C(N)C(C)=O | -20.1 | -20.4 |
| C=C(O)OC1CC(O)CC=C1O | CC(=O)OC1CC(O)CCC1=O | -36.1 | -36.6 |
| CC(=O)OC1CC(O)CC=C1O | CC(=O)OC1CC(O)CCC1=O | -7.4 | -7.8 |
| C=C(O)OC1=C(O)CCC(O)C1 | CC(=O)OC1CC(O)CCC1=O | -33.5 | -33.7 |
| CC(=O)OC1=C(O)CCC(O)C1 | CC(=O)OC1CC(O)CCC1=O | -8.5 | -8.4 |
| N#CC1=CC=CC(=S)C1 | N#Cc1cccc(S)c1 | -24.9 | -24.9 |